# Computed electron affinities of radicals (gas phase, 298.15 K, ±2 kJ/mol)

radical: anion, electron affinity (kJ/mol)
O=C[C]1CC(O)CCC1=O: O=C[C-]1CC(O)CCC1=O, 270.6
O=CC1CC(O)C[CH]C1=O: O=CC1CC(O)C[CH-]C1=O, 204.8
O=C[C]1CC(S)CCC1=O: O=C[C-]1CC(S)CCC1=O, 279.8
O=CC1CC([S])CCC1=O: O=CC1CC([S-])CCC1=O, 266.3
O=CC1CC(S)C[CH]C1=O: O=CC1CC(S)C[CH-]C1=O, 225.2
O=C[C]1CC(c2ccccc2)CCC1=O: O=C[C-]1CC(c2ccccc2)CCC1=O, 266.7
O=CC1CC(c2ccccc2)C[CH]C1=O: O=CC1CC(c2ccccc2)C[CH-]C1=O, 219.1
O=C[C]1CCC(=O)C(Br)C1: O=C[C-]1CCC(=O)C(Br)C1, 223.4
O=CC1C[CH]C(=O)C(Br)C1: O=CC1C[CH-]C(=O)C(Br)C1, 213.3
O=CC1CCC(=O)[C](Br)C1: O=CC1CCC(=O)[C-](Br)C1, 219.6